Calculated conformers (gas phase, atoms numbered as in the SMILES, hydrogens last, machine-learned potential, ±0.1 kcal/mol):

**NN[C@@H]1C[C@H](C=O)O[C@@H]1S(=O)(=O)Nc1nncc2nnoc12**

{"conformer": "1", "shape": "H23-N1-N2-C3 36°; N1-N2-C3-C4 -155°; C4-C5-C6-O7 90°; O8-C9-S10-O11 43°; C9-S10-N13-C14 80°; hydrogen bond N1-H···O12 2.12 Å", "energy_above_the_lowest_kcal_per_mol": 0.00}
{"conformer": "2", "shape": "H23-N1-N2-C3 -87°; N1-N2-C3-C4 -170°; C4-C5-C6-O7 55°; O8-C9-S10-O11 167°; C9-S10-N13-C14 105°; hydrogen bond N1-H···O11 2.26 Å", "energy_above_the_lowest_kcal_per_mol": 1.27}
{"conformer": "3", "shape": "H23-N1-N2-C3 -94°; N1-N2-C3-C4 -177°; C4-C5-C6-O7 95°; O8-C9-S10-O11 -65°; C9-S10-N13-C14 -159°; hydrogen bond N1-H···O12 2.23 Å; hydrogen bond N13-H···O8 2.17 Å", "energy_above_the_lowest_kcal_per_mol": 2.72}
{"conformer": "4", "shape": "H23-N1-N2-C3 85°; N1-N2-C3-C4 -75°; C4-C5-C6-O7 99°; O8-C9-S10-O11 -55°; C9-S10-N13-C14 69°", "energy_above_the_lowest_kcal_per_mol": 3.14}

**NN[C@@H]1C[C@H](C=O)O[C@H]1S(=O)(=O)Nc1nncc2nnoc12**

{"conformer": "1", "shape": "H23-N1-N2-C3 85°; N1-N2-C3-C4 179°; C4-C5-C6-O7 52°; O8-C9-S10-O11 52°; C9-S10-N13-C14 -104°", "energy_above_the_lowest_kcal_per_mol": 0.00}
{"conformer": "2", "shape": "H23-N1-N2-C3 101°; N1-N2-C3-C4 69°; C4-C5-C6-O7 89°; O8-C9-S10-O11 -169°; C9-S10-N13-C14 114°", "energy_above_the_lowest_kcal_per_mol": 2.24}
{"conformer": "3", "shape": "H23-N1-N2-C3 100°; N1-N2-C3-C4 -160°; C4-C5-C6-O7 40°; O8-C9-S10-O11 -58°; C9-S10-N13-C14 84°", "energy_above_the_lowest_kcal_per_mol": 3.18}
{"conformer": "4", "shape": "H23-N1-N2-C3 34°; N1-N2-C3-C4 63°; C4-C5-C6-O7 32°; O8-C9-S10-O11 -172°; C9-S10-N13-C14 118°", "energy_above_the_lowest_kcal_per_mol": 3.64}
{"conformer": "5", "shape": "H23-N1-N2-C3 94°; N1-N2-C3-C4 68°; C4-C5-C6-O7 -106°; O8-C9-S10-O11 -178°; C9-S10-N13-C14 -99°", "energy_above_the_lowest_kcal_per_mol": 3.65}

**NN[C@H]1C[C@@H](CCCn2nnc(CCO)n2)C1**

{"conformer": "1", "shape": "H18-N1-N2-C3 158°; N1-N2-C3-C4 67°; C4-C5-C6-C7 -68°; C5-C6-C7-C8 178°; C6-C7-C8-N9 59°; hydrogen bond O15-H···N16 2.13 Å", "energy_above_the_lowest_kcal_per_mol": 0.00}
{"conformer": "2", "shape": "H18-N1-N2-C3 -85°; N1-N2-C3-C4 -177°; C4-C5-C6-C7 173°; C5-C6-C7-C8 -177°; C6-C7-C8-N9 -59°; hydrogen bond O15-H···N11 2.10 Å", "energy_above_the_lowest_kcal_per_mol": 0.00}
{"conformer": "3", "shape": "H18-N1-N2-C3 157°; N1-N2-C3-C4 68°; C4-C5-C6-C7 59°; C5-C6-C7-C8 -176°; C6-C7-C8-N9 -179°; hydrogen bond O15-H···N11 2.11 Å", "energy_above_the_lowest_kcal_per_mol": 0.94}
{"conformer": "4", "shape": "H18-N1-N2-C3 86°; N1-N2-C3-C4 62°; C4-C5-C6-C7 174°; C5-C6-C7-C8 -179°; C6-C7-C8-N9 -59°", "energy_above_the_lowest_kcal_per_mol": 1.40}
{"conformer": "5", "shape": "H18-N1-N2-C3 -163°; N1-N2-C3-C4 79°; C4-C5-C6-C7 -79°; C5-C6-C7-C8 68°; C6-C7-C8-N9 61°; hydrogen bond O15-H···N11 2.10 Å", "energy_above_the_lowest_kcal_per_mol": 1.95}

**NN[C@@H]1C[C@@H](COc2csc(C(=O)O)n2)CN[C@H]1O**

{"conformer": "1", "shape": "H20-N1-N2-C3 -36°; N1-N2-C3-C4 -48°; C4-C5-C6-O7 -157°; C5-C6-O7-C8 76°; C6-O7-C8-C9 171°; N2 on C3 axial; C6 on C5 equatorial; O19 on C18 axial", "energy_above_the_lowest_kcal_per_mol": 0.00}
{"conformer": "2", "shape": "H20-N1-N2-C3 -146°; N1-N2-C3-C4 -53°; C4-C5-C6-O7 -174°; C5-C6-O7-C8 75°; C6-O7-C8-C9 -172°; N2 on C3 axial; C6 on C5 equatorial; O19 on C18 axial; hydrogen bond O14-H···N15 2.11 Å", "energy_above_the_lowest_kcal_per_mol": 1.30}
{"conformer": "3", "shape": "H20-N1-N2-C3 -153°; N1-N2-C3-C4 -56°; C4-C5-C6-O7 -64°; C5-C6-O7-C8 179°; C6-O7-C8-C9 -178°; N2 on C3 axial; C6 on C5 equatorial; O19 on C18 axial", "energy_above_the_lowest_kcal_per_mol": 2.33}
{"conformer": "4", "shape": "H20-N1-N2-C3 88°; N1-N2-C3-C4 -171°; C4-C5-C6-O7 -180°; C5-C6-O7-C8 79°; C6-O7-C8-C9 -179°; N2 on C3 equatorial; C6 on C5 axial; O19 on C18 equatorial; hydrogen bond N1-H···O19 2.09 Å", "energy_above_the_lowest_kcal_per_mol": 2.39}
{"conformer": "5", "shape": "H20-N1-N2-C3 -67°; N1-N2-C3-C4 -44°; C4-C5-C6-O7 -174°; C5-C6-O7-C8 77°; C6-O7-C8-C9 0°; N2 on C3 axial; C6 on C5 equatorial; O19 on C18 axial; hydrogen bond O14-H···N15 2.11 Å", "energy_above_the_lowest_kcal_per_mol": 3.39}